Distorted molecules: calculated positions (Å) and forces (eV/Å, ±0.009); atoms in the order of the SMILES, hydrogens last

## C=C[C@@H](C=O)c1ccc(C(F)(F)F)cc1

Energy above the relaxed shape: 3.073 eV

C1: at (-1.875, 2.109, -0.944); force (-3.136, 2.103, -1.398)
C2: at (-1.857, 2.291, 0.350); force (2.970, -1.099, 1.704)
C3: at (-0.714, 1.523, 1.198); force (0.018, 3.295, -2.113)
C4: at (-1.353, 1.128, 2.417); force (5.815, -3.251, 3.555)
O5: at (-2.444, 1.114, 2.787); force (-5.422, 0.906, 0.379)
C6: at (-0.007, 0.375, 0.515); force (4.123, 4.668, -0.799)
C7: at (1.432, 0.669, -0.005); force (-5.289, -7.581, -0.801)
C8: at (1.986, -0.483, -0.712); force (-2.771, 6.777, 3.895)
C9: at (1.233, -1.559, -0.836); force (4.179, -5.782, -3.516)
C10: at (2.011, -2.782, -1.501); force (-4.084, 0.353, 0.612)
F11: at (2.591, -3.523, -0.586); force (0.374, -0.604, 0.327)
F12: at (1.138, -3.610, -2.234); force (0.983, 0.879, 1.227)
F13: at (2.861, -2.350, -2.335); force (2.331, 0.624, -1.805)
C14: at (0.032, -1.822, -0.458); force (-6.233, 1.533, 2.565)
C15: at (-0.650, -0.736, 0.227); force (-1.760, -3.693, -0.460)
H16: at (-2.680, 2.701, -1.484); force (1.208, -0.863, 0.303)
H17: at (-1.305, 1.433, -1.511); force (0.721, -0.705, -0.333)
H18: at (-2.428, 3.020, 0.925); force (-0.028, -0.350, -0.375)
H19: at (0.120, 2.298, 1.443); force (-1.493, -1.108, -0.097)
H20: at (-0.625, 0.576, 3.202); force (-0.321, 1.040, -1.429)
H21: at (1.896, 1.520, 0.213); force (1.888, 3.269, 0.753)
H22: at (2.955, -0.346, -0.868); force (3.940, -0.318, -1.506)
H23: at (-0.567, -2.710, -0.625); force (0.688, -0.086, -0.192)
H24: at (-1.718, -0.849, 0.575); force (1.299, -0.007, -0.494)

Bond to hydrogen, length, relaxed length, force on H away from its neighbour:
C1–H16 1.136 1.080 -1.450
C1–H17 1.050 1.081 1.025
C2–H18 1.090 1.083 -0.417
C3–H19 1.165 1.099 -1.827
C4–H20 1.205 1.105 -1.602
C7–H21 0.993 1.082 3.847
C8–H22 0.991 1.081 4.046
C14–H23 1.084 1.080 -0.280
C15–H24 1.129 1.083 -1.380

## C[SiH2]CF

Energy above the relaxed shape: 0.085 eV

C1: at (0.954, 0.083, -1.274); force (-0.793, 1.224, 1.239)
Si2: at (0.484, -0.333, 0.492); force (-0.612, -0.153, -0.136)
C3: at (-1.307, 0.243, 0.856); force (0.295, -0.494, 0.372)
F4: at (-2.194, -0.298, -0.092); force (0.180, -0.033, 0.276)
H5: at (0.926, 1.167, -1.428); force (-0.111, -0.139, 0.032)
H6: at (1.947, -0.212, -1.449); force (1.264, -0.635, -0.462)
H7: at (0.260, -0.370, -1.945); force (-0.318, -0.415, -0.542)
H8: at (1.364, 0.286, 1.510); force (-0.016, 0.038, -0.101)
H9: at (0.493, -1.800, 0.676); force (0.101, 0.021, 0.026)
H10: at (-1.636, -0.044, 1.881); force (0.097, 0.090, -0.741)
H11: at (-1.381, 1.314, 0.771); force (-0.087, 0.495, 0.037)

Bond to hydrogen, length, relaxed length, force on H away from its neighbour:
C1–H5 1.095 1.091 -0.139
C1–H6 1.051 1.089 1.450
C1–H7 1.066 1.090 0.724
Si2–H8 1.481 1.479 -0.063
Si2–H9 1.479 1.477 -0.017
C3–H10 1.114 1.091 -0.734
C3–H11 1.077 1.092 0.495

## CC(C)C1COOC1

Energy above the relaxed shape: 0.513 eV

C1: at (-0.938, -1.029, -1.459); force (0.022, -0.002, -0.043)
C2: at (0.156, -0.208, -0.786); force (-0.034, -0.272, 0.162)
C3: at (1.492, -0.934, -0.904); force (0.010, -0.012, -0.018)
C4: at (-0.182, 0.069, 0.676); force (-0.426, -2.825, 1.460)
C5: at (0.886, 0.890, 1.406); force (-0.025, -0.110, 0.134)
O6: at (0.168, 1.756, 2.270); force (0.033, -0.021, -0.015)
O7: at (-0.904, 2.200, 1.391); force (0.027, -0.007, -0.031)
C8: at (-1.411, 0.968, 0.892); force (-0.086, -0.156, 0.130)
H9: at (-1.036, -1.999, -0.969); force (0.006, 0.014, 0.010)
H10: at (-0.698, -1.207, -2.507); force (-0.005, 0.013, 0.008)
H11: at (-1.907, -0.533, -1.418); force (-0.015, 0.002, 0.003)
H12: at (0.237, 0.759, -1.294); force (-0.018, 0.033, 0.046)
H13: at (1.733, -1.137, -1.948); force (-0.003, 0.013, -0.003)
H14: at (1.449, -1.891, -0.380); force (-0.014, 0.010, 0.005)
H15: at (2.312, -0.355, -0.480); force (0.007, 0.006, 0.006)
H16: at (-0.365, -1.076, 1.288); force (0.534, 3.310, -1.796)
H17: at (1.543, 0.302, 2.042); force (0.005, 0.012, -0.008)
H18: at (1.475, 1.482, 0.699); force (-0.034, -0.023, -0.013)
H19: at (-2.110, 0.536, 1.610); force (0.009, 0.019, -0.015)
H20: at (-1.931, 1.217, -0.031); force (0.008, -0.006, -0.025)

Bond to hydrogen, length, relaxed length, force on H away from its neighbour:
C1–H9 1.091 1.091 -0.008
C1–H10 1.090 1.090 -0.011
C1–H11 1.089 1.089 0.014
C2–H12 1.095 1.095 0.006
C3–H13 1.091 1.091 0.000
C3–H14 1.092 1.092 -0.006
C3–H15 1.090 1.090 0.011
C4–H16 1.311 1.092 -3.803
C5–H17 1.087 1.087 -0.008
C5–H18 1.094 1.094 -0.022
C8–H19 1.091 1.091 -0.023
C8–H20 1.088 1.088 0.016

## C=C/C(Cc1ccncc1)=N\O

Energy above the relaxed shape: 0.590 eV

C1: at (1.190, -0.163, 2.190); force (-1.765, -0.998, -0.227)
C2: at (-0.111, -0.555, 2.152); force (1.840, -1.660, 3.078)
C3: at (-1.117, -0.035, 1.350); force (-1.220, 2.086, -3.399)
C4: at (-0.771, 1.040, 0.255); force (-0.546, 0.348, 3.384)
C5: at (0.046, 0.555, -0.836); force (2.091, 0.755, -1.616)
C6: at (1.157, 1.342, -1.312); force (-2.043, -3.329, -0.737)
C7: at (1.845, 0.815, -2.400); force (1.366, 0.688, -0.575)
N8: at (1.616, -0.335, -3.040); force (-1.555, -0.843, 1.134)
C9: at (0.557, -1.075, -2.541); force (1.425, 2.030, -0.461)
C10: at (-0.243, -0.639, -1.496); force (0.008, -0.686, 0.152)
N11: at (-2.362, -0.386, 1.311); force (0.671, 0.782, -0.538)
O12: at (-2.626, -1.364, 2.207); force (-0.824, -1.211, 1.040)
H13: at (1.536, 0.502, 1.463); force (0.663, 1.072, -0.789)
H14: at (1.900, -0.638, 2.827); force (0.238, -0.152, 0.428)
H15: at (-0.438, -1.314, 2.902); force (0.322, 0.648, -0.753)
H16: at (-0.273, 1.877, 0.808); force (-0.206, -0.547, -0.597)
H17: at (-1.705, 1.440, -0.090); force (-0.537, 0.067, -0.250)
H18: at (1.405, 2.267, -0.912); force (0.387, 1.397, 0.775)
H19: at (2.718, 1.373, -2.801); force (-0.680, -0.283, 0.294)
H20: at (0.377, -1.979, -3.063); force (-0.224, -0.739, -0.249)
H21: at (-1.056, -1.294, -1.158); force (0.292, 0.472, -0.082)
H22: at (-3.572, -1.529, 2.108); force (0.296, 0.103, -0.009)

Bond to hydrogen, length, relaxed length, force on H away from its neighbour:
C1–H13 1.044 1.081 1.452
C1–H14 1.066 1.079 0.482
C2–H15 1.116 1.079 -1.041
C4–H16 1.120 1.091 -0.795
C4–H17 1.073 1.090 0.573
C6–H18 1.038 1.083 1.636
C7–H19 1.111 1.083 -0.783
C9–H20 1.059 1.082 0.791
C10–H21 1.097 1.082 -0.523
O12–H22 0.965 0.959 -0.307

## CN(CBr)C(=O)CC1CCC1

Energy above the relaxed shape: 6.677 eV

C1: at (3.269, 0.746, 0.026); force (8.461, -5.451, -1.359)
N2: at (2.423, -0.230, -0.255); force (-10.150, 1.246, -3.337)
C3: at (2.326, -1.546, 0.008); force (8.522, 1.401, 2.069)
Br4: at (2.235, -1.860, 2.001); force (0.058, -0.350, 0.160)
C5: at (1.047, 0.411, -0.476); force (2.181, 0.483, 2.771)
O6: at (0.984, 1.625, -0.446); force (-0.422, -1.118, -0.801)
C7: at (-0.099, -0.553, -0.378); force (-1.313, 4.361, -0.494)
C8: at (-1.433, 0.233, -0.446); force (0.432, -1.462, -0.850)
C9: at (-1.895, 1.117, 0.724); force (-0.426, -6.401, 1.581)
C10: at (-3.243, 0.609, 0.381); force (-6.125, -0.032, -1.458)
C11: at (-2.788, -0.650, -0.552); force (12.959, 4.432, 21.411)
H12: at (4.359, 0.316, -0.454); force (-2.029, 1.191, 1.106)
H13: at (3.197, 1.592, -0.418); force (-1.433, 5.195, -2.946)
H14: at (3.550, 0.840, 0.969); force (0.652, 0.584, 4.603)
H15: at (3.361, -1.860, -0.371); force (-1.151, -0.865, 1.222)
H16: at (1.653, -2.155, -0.343); force (-3.913, -2.255, -2.159)
H17: at (0.063, -1.097, -1.219); force (-0.309, -2.413, -2.366)
H18: at (-0.068, -1.096, 0.507); force (0.247, -1.113, 1.459)
H19: at (-1.546, 0.878, -1.277); force (0.760, 0.587, -1.251)
H20: at (-1.769, 2.093, 0.769); force (0.964, 4.353, -0.238)
H21: at (-1.664, 0.658, 1.727); force (0.340, 0.471, -0.895)
H22: at (-4.028, 0.275, 1.172); force (1.542, 0.871, -0.918)
H23: at (-3.883, 1.365, -0.315); force (1.574, -1.529, 1.464)
H24: at (-2.678, -1.458, 0.237); force (-0.440, 0.320, -1.667)
H25: at (-3.254, -0.725, -1.223); force (-10.982, -2.509, -17.106)

Bond to hydrogen, length, relaxed length, force on H away from its neighbour:
C1–H12 1.266 1.088 -2.570
C1–H13 0.958 1.083 6.060
C1–H14 0.988 1.090 4.632
C3–H15 1.146 1.083 -1.207
C3–H16 0.973 1.080 4.896
C7–H17 1.015 1.093 3.206
C7–H18 1.039 1.094 1.832
C8–H19 1.058 1.090 1.259
C9–H20 0.985 1.086 4.425
C9–H21 1.127 1.091 -0.919
C10–H22 1.163 1.086 -1.915
C10–H23 1.211 1.089 -2.629
C11–H24 1.135 1.091 -1.430
C11–H25 0.820 1.087 20.459

## C=C/C=C(/C=O)c1ccccc1

Energy above the relaxed shape: 0.676 eV

C1: at (-0.121, 1.975, -3.126); force (0.003, 0.012, -0.024)
C2: at (-0.061, 1.204, -2.032); force (-0.014, -0.008, 0.012)
C3: at (0.946, 1.398, -1.010); force (0.021, 0.010, 0.000)
C4: at (1.070, 0.711, 0.149); force (-0.011, 0.016, -0.002)
C5: at (2.255, 1.043, 0.968); force (0.005, -0.007, -0.010)
O6: at (2.559, 0.504, 2.008); force (-0.001, -0.012, 0.019)
C7: at (0.122, -0.314, 0.627); force (0.040, 0.036, -0.014)
C8: at (-1.248, -0.046, 0.673); force (0.062, -0.439, 0.151)
C9: at (-2.144, -1.011, 1.119); force (-0.519, -2.235, 0.867)
C10: at (-1.762, -2.345, 1.569); force (7.218, 7.798, -3.590)
C11: at (-0.315, -2.526, 1.500); force (-2.267, -0.756, 0.495)
C12: at (0.582, -1.560, 1.060); force (-0.462, -0.014, 0.044)
H13: at (-0.866, 1.810, -3.890); force (0.000, 0.004, 0.001)
H14: at (0.579, 2.787, -3.277); force (-0.004, -0.006, 0.003)
H15: at (-0.770, 0.398, -1.899); force (0.008, -0.005, 0.001)
H16: at (1.696, 2.156, -1.220); force (-0.008, -0.012, 0.005)
H17: at (2.880, 1.851, 0.547); force (-0.003, 0.010, -0.007)
H18: at (-1.608, 0.929, 0.373); force (-0.054, -0.039, 0.020)
H19: at (-3.201, -0.788, 1.151); force (-0.058, 0.236, -0.071)
H20: at (-2.374, -3.007, 1.875); force (-4.164, -4.499, 2.083)
H21: at (0.053, -3.488, 1.825); force (0.250, -0.038, -0.011)
H22: at (1.641, -1.770, 1.051); force (-0.037, -0.050, 0.028)

Bond to hydrogen, length, relaxed length, force on H away from its neighbour:
C1–H13 1.080 1.080 -0.001
C1–H14 1.083 1.083 -0.008
C2–H15 1.082 1.082 -0.001
C3–H16 1.087 1.087 -0.015
C5–H17 1.105 1.105 0.008
C8–H18 1.082 1.082 -0.023
C9–H19 1.081 1.081 0.103
C10–H20 0.952 1.082 6.474
C11–H21 1.080 1.080 0.116
C12–H22 1.080 1.080 -0.027